Enthalpies of isomers, calculated (isolated molecules, 298.15 K):

**C12H19NO (±3 kJ/mol)**

isomer: relative enthalpy (kJ/mol)
CC(C)C[C@@](N)(O)Cc1ccccc1: 0
OCc1[nH]ccc1CC1CCCCC1: 38
OCCn1ccc2c1CCCCCC2: 71
C=C[C@H](C[C@H](C=C)C(=C)C)NC(C)=O: 152

**C6H9NO2S (±0.8 kJ/mol)**

C[S@@](=O)[C@@H](O)/C=C/CC#N: 0
C[S@@](=O)[C@H](O)/C=C/CC#N: 7
C[S@@](=O)[C@@H](O)/C=C\CC#N: 9
C[S@@](=O)[C@H](O)/C=C\CC#N: 11

**C15H21N3O (±1.2 kJ/mol)**

CN(C)c1cnncc1C(=O)[C@@H]1CC[C@H]2CCC[C@H]21: 0
CN(C)c1cnncc1C(=O)[C@@H]1CC[C@@H]2CCC[C@@H]21: 1
CN(C)c1cnncc1C(=O)[C@@H]1CC[C@@H]2CCC[C@H]21: 33
CN(C)c1cnncc1C(=O)[C@@H]1CC[C@H]2CCC[C@@H]21: 35

**C13H11ClN2O2 (±3 kJ/mol)**

Nc1ccc(N(C(=O)O)c2ccc(Cl)cc2)cc1: 0
O=C(O)[C@@H](Nc1ccncc1)c1ccc(Cl)cc1: 36
C[C@@H](OC(=O)c1ccccc1)c1nccnc1Cl: 70
Cc1cc(Cc2cc(C=O)ccc2Cl)c(O)nn1: 143
C#Cc1ccc(Cl)c(OC)c1[C@@H](O)n1ccnc1: 316

**C15H23N3O2S2 (±1.3 kJ/mol)**

N#C[C@@H](O)[C@@H]1SCC[C@@]2(C[C@@]34NCC[C@@H]3[C@H]4NO)CCS[C@@H]12: 0
N#C[C@@H](O)[C@@H]1SCC[C@]2(C[C@@]34NCC[C@@H]3[C@@H]4NO)CCS[C@@H]12: 17

**C2H4S2 (±0.9 kJ/mol)**

CC(=S)S: 0
S=CCS: 41
S[C@@H]1CS1: 42

**C7H11N (±0.8 kJ/mol)**

C/C(C#N)=C/C(C)C: 0
C/C(C#N)=C\C(C)C: 7

**C13H23ClO2Si (±1.1 kJ/mol)**

C=C[C@@]12CCOC[C@@H]1CO[C@@H]([Si](C)(C)C)[C@H]2Cl: 0
C=C[C@@]12CCOC[C@@H]1CO[C@H]([Si](C)(C)C)[C@@H]2Cl: 14
C=C[C@@]12CCOC[C@H]1CO[C@@H]([Si](C)(C)C)[C@@H]2Cl: 16
C=C[C@@]12CCOC[C@H]1CO[C@@H]([Si](C)(C)C)[C@H]2Cl: 21